**Bond strengths (computed, isolated molecules, 298.15 K, some bonds left out, ±2 kJ/mol)**

O=Cc1ccc2cccc([N+](=O)[O-])c2c1

| bond | radicals formed | bond dissociation enthalpy (kJ/mol) |
| --- | --- | --- |
| C-C | [CH]=O + O=[N+]([O-])c1cccc2cc[c]cc12 | 415.2 |
| C-H | O=[C]c1ccc2cccc([N+](=O)[O-])c2c1 + [H] | 383.9 |
| C-H | O=Cc1[c]cc2cccc([N+](=O)[O-])c2c1 + [H] | 482.9 |
| C-H | O=Cc1c[c]c2cccc([N+](=O)[O-])c2c1 + [H] | 474.6 |
| C-H | O=Cc1ccc2[c]ccc([N+](=O)[O-])c2c1 + [H] | 476.1 |
| C-H | O=Cc1ccc2c[c]cc([N+](=O)[O-])c2c1 + [H] | 476.5 |
| C-H | O=Cc1ccc2cc[c]c([N+](=O)[O-])c2c1 + [H] | 482.9 |
| C-H | O=Cc1[c]c2c([N+](=O)[O-])cccc2cc1 + [H] | 472.2 |
| C-N | O=Cc1ccc2ccc[c]c2c1 + O=[N+][O-] | 291.9 |

NNC1CCOC1O

| bond | radicals formed | bond dissociation enthalpy (kJ/mol) |
| --- | --- | --- |
| N-N | [NH2] + [NH]C1CCOC1O | 275.0 |
| C-N | [NH]N + OC1[CH]CCO1 | 285.8 |
| C-O | NNC1[CH]OCC1 + [OH] | 412.5 |
| N-H | [NH]NC1CCOC1O + [H] | 343.0 |
| N-H | N[N]C1CCOC1O + [H] | 337.5 |
| C-H | NN[C]1CCOC1O + [H] | 389.2 |
| C-H | NNC1[CH]COC1O + [H] | 413.0 |
| C-H | NNC1C[CH]OC1O + [H] | 397.3 |
| C-H | NNC1CCO[C]1O + [H] | 403.2 |